Isomers (calculated, isolated molecules, 298.15 K):

**C9H7F3O (±1 kJ/mol)**

isomer: ΔH relative to the lowest isomer listed (kJ/mol)
- C=C/C=C(/C(=O)C#CC)C(F)(F)F: 1.3
- C=C/C=C(\C(=O)C#CC)C(F)(F)F: 0.0

**C9H10O2Si (±2 kJ/mol)**

- Cc1ccc(C(=O)C(=O)[SiH3])cc1: 0.0
- O=C=C([SiH3])COc1ccccc1: 47.8

**C13H14FNO (±1.1 kJ/mol)**

- C=C[C@H](N/C=C/C(C)=O)c1ccc(F)cc1: 16.5
- C=C[C@H](N/C=C\C(C)=O)c1ccc(F)cc1: 0.0